Calculated bond strengths of CPCCl (gas phase, 298.15 K, ±1.6 kJ/mol)

bond,radicals formed,bond dissociation enthalpy (kJ/mol)
C-H,[CH2]PCCl + [H] (hydrogen atom),414
C-H,CP[CH]Cl + [H] (hydrogen atom),397
P-H,C[P]CCl + [H] (hydrogen atom),340
C-Cl,[CH2]PC + [Cl] (chlorine atom),331
C-P,[CH3] (methyl radical) + [PH]CCl,314
C-P,C[PH] + [CH2]Cl,293